**Electron affinities of radicals, computed (gas phase, 298.15 K, ±3 kJ/mol)**

{"radical": "CSc1cc2nc(C[O])ccc2cn1", "anion": "CSc1cc2nc(C[O-])ccc2cn1", "electron_affinity_kj_per_mol": 241.2}
{"radical": "CSC1=C[N]C=C1", "anion": "CSc1cc[n-]c1", "electron_affinity_kj_per_mol": 218.9}
{"radical": "CSc1ccc(C(=O)[N]c2cccnc2)c2cc(S)c(NN)cc12", "anion": "CSc1ccc(C(=O)[N-]c2cccnc2)c2cc(S)c(NN)cc12", "electron_affinity_kj_per_mol": 321.8}
{"radical": "CSc1ccc(C(=O)Nc2cccnc2)c2cc([S])c(NN)cc12", "anion": "CSc1ccc(C(=O)Nc2cccnc2)c2cc([S-])c(NN)cc12", "electron_affinity_kj_per_mol": 302.2}
{"radical": "CSc1ccc(C(=O)Nc2cccnc2)c2cc(S)c([N]N)cc12", "anion": "CSc1ccc(C(=O)Nc2cccnc2)c2cc(S)c([N-]N)cc12", "electron_affinity_kj_per_mol": 212.9}
{"radical": "CSc1ccc(F)c2nncc(S([NH])(=O)=O)c12", "anion": "CSc1ccc(F)c2nncc(S([NH-])(=O)=O)c12", "electron_affinity_kj_per_mol": 358.2}
{"radical": "CSc1ccc([N]O)c(C(=O)c2ncnn2CN)c1Br", "anion": "CSc1ccc([N-]O)c(C(=O)c2ncnn2CN)c1Br", "electron_affinity_kj_per_mol": 241.2}
{"radical": "CSc1ccc(SCC(C)(C[N]O)CNC(=O)c2nc[nH]n2)nc1", "anion": "CSc1ccc(SCC(C)(C[N-]O)CNC(=O)c2nc[nH]n2)nc1", "electron_affinity_kj_per_mol": 94.4}
{"radical": "CSc1ccc(SCC(C)(CN[O])CNC(=O)c2nc[nH]n2)nc1", "anion": "CSc1ccc(SCC(C)(CN[O-])CNC(=O)c2nc[nH]n2)nc1", "electron_affinity_kj_per_mol": 95.9}
{"radical": "CSc1ccc(SCC(C)(C[N]C(=O)c2nc[nH]n2)CNO)nc1", "anion": "CSc1ccc(SCC(C)(C[N-]C(=O)c2nc[nH]n2)CNO)nc1", "electron_affinity_kj_per_mol": 316.8}
{"radical": "CSc1ccc(SCC(C)(CNO)CNC(=O)C2=N[N]C=N2)nc1", "anion": "CSc1ccc(SCC(C)(CNO)CNC(=O)c2nc[n-]n2)nc1", "electron_affinity_kj_per_mol": 397.4}